# Computed isomers (gas phase, 298.15 K, ±0.3 kcal/mol)

## C14H20N4O2S

| isomer | ΔH relative to the lowest isomer listed (kcal/mol) |
| --- | --- |
| ONC#Cc1nnc(CC[C@H]2NCO[C@H]3CCCC[C@H]23)s1 | 0.0 |
| ONC#Cc1nnc(CC[C@H]2NCO[C@H]3CCCC[C@@H]23)s1 | 6.4 |
| ONC#Cc1nnc(CC[C@H]2NCO[C@@H]3CCCC[C@@H]23)s1 | 8.2 |
| ONC#Cc1nnc(CC[C@H]2NCO[C@@H]3CCCC[C@H]23)s1 | 8.2 |

## C11H18ClF2N

| isomer | ΔH relative to the lowest isomer listed (kcal/mol) |
| --- | --- |
| N[C@H]1CCC[C@]2(Cl)[C@@H](CC1)C[C@H]2C(F)F | 0.0 |
| N[C@H]1CCC[C@]2(Cl)[C@H](CC1)C[C@@H]2C(F)F | 0.7 |
| N[C@H]1CCC[C@]2(Cl)[C@@H](CC1)C[C@@H]2C(F)F | 1.5 |
| N[C@H]1CCC[C@@]2(Cl)[C@H](CC1)C[C@H]2C(F)F | 2.6 |

## C5H10O4S

| isomer | ΔH relative to the lowest isomer listed (kcal/mol) |
| --- | --- |
| CS(=O)(=O)OC/C=C\CO | 0.0 |
| CS(=O)(=O)OC/C=C/CO | 1.2 |

## C6H15B

| isomer | ΔH relative to the lowest isomer listed (kcal/mol) |
| --- | --- |
| CB(C)CC(C)C | 0.0 |
| CBCC(C)(C)C | 9.1 |
| CCBCC(C)C | 13.7 |
| CCCBC(C)C | 16.5 |